## Conformers, calculated (gas phase, atoms numbered as in the SMILES, hydrogens last, ±0.4 kJ/mol)

### CN(c1cc(CN)cc(P(C)C)c1)c1nc2ccccc2[nH]1

conformer: shape | energy above the lowest (kJ/mol)
1: C1-N2-C3-C4 65°; C4-C5-C6-N7 31°; C5-C6-N7-H29 -174°; C8-C9-P10-C11 128°; C1-N2-C14-N15 1° | 0.0
2: C1-N2-C3-C4 63°; C4-C5-C6-N7 -42°; C5-C6-N7-H29 -68°; C8-C9-P10-C11 -179°; C1-N2-C14-N15 1° | 0.6
3: C1-N2-C3-C4 -148°; C4-C5-C6-N7 18°; C5-C6-N7-H29 70°; C8-C9-P10-C11 12°; C1-N2-C14-N15 16° | 1.0
4: C1-N2-C3-C4 -30°; C4-C5-C6-N7 87°; C5-C6-N7-H29 -59°; C8-C9-P10-C11 18°; C1-N2-C14-N15 -18° | 1.7
5: C1-N2-C3-C4 -124°; C4-C5-C6-N7 -60°; C5-C6-N7-H29 -69°; C8-C9-P10-C11 78°; C1-N2-C14-N15 0° | 2.2

### CN(c1cc(Cc2cncc3c2CN3)nnn1)C1CCCCC1

1: C1-N2-C3-C4 4°; C4-C5-C6-C7 104°; C5-C6-C7-C8 -116°; C1-N2-C18-C19 -63°; N2 on C18 equatorial | 0.0
2: C1-N2-C3-C4 -174°; C4-C5-C6-C7 92°; C5-C6-C7-C8 -129°; C1-N2-C18-C19 67°; N2 on C18 equatorial | 5.2
3: C1-N2-C3-C4 -178°; C4-C5-C6-C7 -16°; C5-C6-C7-C8 109°; C1-N2-C18-C19 115°; N2 on C18 equatorial | 8.4
4: C1-N2-C3-C4 -1°; C4-C5-C6-C7 90°; C5-C6-C7-C8 -139°; C1-N2-C18-C19 116°; N2 on C18 equatorial | 9.3

### CN(c1cc(F)ccc1O)[C@@H]1CNC[C@@H]2CCOC[C@@H]21

1: C1-N2-C3-C4 69°; C8-C9-O10-H27 179°; C1-N2-C11-C12 -178°; N2 on C11 equatorial; C16 on C15 equatorial; C19 on C20 axial; C14 on C15 axial; C11 on C20 equatorial | 0.0
2: C1-N2-C3-C4 68°; C8-C9-O10-H27 179°; C1-N2-C11-C12 -176° | 27.2
3: C1-N2-C3-C4 99°; C8-C9-O10-H27 -1°; C1-N2-C11-C12 -63°; N2 on C11 equatorial; C16 on C15 equatorial; C19 on C20 axial; C14 on C15 axial; C11 on C20 equatorial | 29.3
4: C1-N2-C3-C4 40°; C8-C9-O10-H27 -169°; C1-N2-C11-C12 60° | 30.7
5: C1-N2-C3-C4 38°; C8-C9-O10-H27 -168°; C1-N2-C11-C12 56° | 30.8

### CN(c1cc(F)ccc1O)[C@@H]1CNC[C@@H]2CCOC[C@H]21

1: C1-N2-C3-C4 24°; C8-C9-O10-H27 -162°; C1-N2-C11-C12 78° | 0.0
2: C1-N2-C3-C4 78°; C8-C9-O10-H27 177°; C1-N2-C11-C12 -59° | 0.3
3: C1-N2-C3-C4 -33°; C8-C9-O10-H27 168°; C1-N2-C11-C12 67° | 3.1
4: C1-N2-C3-C4 -66°; C8-C9-O10-H27 180°; C1-N2-C11-C12 -47° | 5.1
5: C1-N2-C3-C4 89°; C8-C9-O10-H27 174°; C1-N2-C11-C12 93° | 13.6

### CN(c1cc(F)ccc1O)[C@@H]1CNC[C@H]2CCOC[C@H]21

1: C1-N2-C3-C4 51°; C8-C9-O10-H27 162°; C1-N2-C11-C12 172°; N2 on C11 axial; C16 on C15 equatorial; C19 on C20 axial; C14 on C15 axial; C11 on C20 equatorial; hydrogen bond O10-H···N13 1.94 Å | 0.0
2: C1-N2-C3-C4 62°; C8-C9-O10-H27 -179°; C1-N2-C11-C12 -166° | 21.1
3: C1-N2-C3-C4 -39°; C8-C9-O10-H27 169°; C1-N2-C11-C12 64° | 23.3
4: C1-N2-C3-C4 145°; C8-C9-O10-H27 0°; C1-N2-C11-C12 59°; N2 on C11 equatorial; C16 on C15 axial; C19 on C20 equatorial; C14 on C15 equatorial; C11 on C20 axial | 23.6
5: C1-N2-C3-C4 -141°; C8-C9-O10-H27 -4°; C1-N2-C11-C12 71°; N2 on C11 equatorial; C16 on C15 axial; C19 on C20 equatorial; C14 on C15 equatorial; C11 on C20 axial | 25.3

### CN(c1cc(N)cc([P@@](C)C[Si](C)(C)C)c1)c1nccs1

1: C1-N2-C3-C4 -34°; C4-C5-N6-H26 -157°; C7-C8-P9-C10 125°; C8-P9-C11-Si12 78°; P9-C11-Si12-C13 -170° | 0.0
2: C1-N2-C3-C4 34°; C4-C5-N6-H26 -159°; C7-C8-P9-C10 135°; C8-P9-C11-Si12 64°; P9-C11-Si12-C13 42° | 2.0
3: C1-N2-C3-C4 118°; C4-C5-N6-H26 28°; C7-C8-P9-C10 136°; C8-P9-C11-Si12 65°; P9-C11-Si12-C13 158° | 5.2
4: C1-N2-C3-C4 68°; C4-C5-N6-H26 -28°; C7-C8-P9-C10 104°; C8-P9-C11-Si12 168°; P9-C11-Si12-C13 -67° | 10.3
5: C1-N2-C3-C4 116°; C4-C5-N6-H26 159°; C7-C8-P9-C10 109°; C8-P9-C11-Si12 170°; P9-C11-Si12-C13 -66° | 11.3